Conformers, computed (gas phase, atoms numbered as in the SMILES, hydrogens last, machine-learned potential, ±0.4 kJ/mol):

Cl/C(=C\[C@]1(Cl)CCCSCSC1)c1cscn1

| conformer | shape | ΔE (kJ/mol) |
| --- | --- | --- |
| 1 | C2-C3-C4-Cl5 -57°; Cl1-C2-C13-C14 0° | 0.00 |
| 2 | C2-C3-C4-Cl5 57°; Cl1-C2-C13-C14 0° | 0.92 |
| 3 | C2-C3-C4-Cl5 141°; Cl1-C2-C13-C14 -2° | 5.73 |
| 4 | C2-C3-C4-Cl5 -60°; Cl1-C2-C13-C14 1° | 7.15 |
| 5 | C2-C3-C4-Cl5 65°; Cl1-C2-C13-C14 -1° | 10.43 |

CC(=O)c1nonc1/C=N/O

| conformer | shape | ΔE (kJ/mol) |
| --- | --- | --- |
| 1 | C1-C2-C4-N5 0°; N7-C8-C9-N10 0°; C9-N10-O11-H16 180° | 0.00 |
| 2 | C1-C2-C4-N5 -34°; N7-C8-C9-N10 157°; C9-N10-O11-H16 -178° | 3.82 |
| 3 | C1-C2-C4-N5 -89°; N7-C8-C9-N10 175°; C9-N10-O11-H16 -177° | 8.02 |
| 4 | C1-C2-C4-N5 -155°; N7-C8-C9-N10 43°; C9-N10-O11-H16 180° | 27.67 |